# Conformers of C#CCNC(=O)OCN(C)C (computed, isolated molecules, atoms numbered as in the SMILES, hydrogens last, from a machine-learned potential, ±0.1 kcal/mol)

| conformer | shape | ΔE (kcal/mol) |
| --- | --- | --- |
| 1 | C2-C3-N4-C5 -93°; C3-N4-C5-O6 -15°; N4-C5-O7-C8 175°; C5-O7-C8-N9 -100°; O7-C8-N9-C10 68° | 0.00 |
| 2 | C2-C3-N4-C5 -178°; C3-N4-C5-O6 -7°; N4-C5-O7-C8 176°; C5-O7-C8-N9 -99°; O7-C8-N9-C10 68° | 0.19 |
| 3 | C2-C3-N4-C5 94°; C3-N4-C5-O6 15°; N4-C5-O7-C8 -176°; C5-O7-C8-N9 178°; O7-C8-N9-C10 66° | 0.83 |
| 4 | C2-C3-N4-C5 -175°; C3-N4-C5-O6 8°; N4-C5-O7-C8 -178°; C5-O7-C8-N9 180°; O7-C8-N9-C10 65° | 1.05 |